Calculated proton affinities of COCNC(=O)OCS (gas phase, 298.15 K, machine-learned potential, ±0.5 kcal/mol)

ion formed: atom; proton affinity (kcal/mol)
COCNC(=[OH+])OCS: O; 207.5